Calculated isomers of C20H40N2O (gas phase, 298.15 K, machine-learned potential, ±1.4 kJ/mol):

isomer,relative enthalpy (kJ/mol)
CO[C@@H]1CCC[C@@H](CCN2CCCCC2)[C@]1(N(C)C)C(C)(C)C,48
CO[C@@H]1CCC[C@H](CCN2CCCCC2)[C@]1(N(C)C)C(C)(C)C,25
CO[C@@H]1CCC[C@@H](CCN2CCCCC2)[C@@]1(N(C)C)C(C)(C)C,0